Bonds broken and formed (calculated, isolated molecules, 298.15 K, bond dissociation enthalpies in kcal/mol, ±0.6 kcal/mol)

CC(C)(C)CC(O)C(=O)NCF + ClCl -> Cl + CC(C)(C)C(Cl)C(O)C(=O)NCF: ΔH -29.9 kcal/mol
  broken: H-C in CC(C)(C)CC(O)C(=O)NCF 99.1, Cl-Cl in ClCl 57.8
  formed: H-Cl in Cl 103.0, C-Cl in CC(C)(C)C(Cl)C(O)C(=O)NCF 83.8